## Geometry of FC(F)(F)[C@@H]1N[C@H]1CCl, C4H5ClF3N, calculated (isolated molecules, Å, at the energy minimum)

14
FC(F)(F)[C@@H]1N[C@H]1CCl
H 0.8839 2.3231 0.0875
N -0.9760 -0.4529 -0.8162
F 1.5473 -1.6221 1.5162
F 1.1709 -2.2113 -0.5236
C 0.0106 1.9096 -0.4088
H -0.6417 -0.1831 1.3402
H -1.8342 0.0515 -0.6158
H -0.1312 2.4103 -1.3622
C -0.2020 -0.5471 0.4217
C 0.5840 -1.8073 0.6015
H 1.0110 0.1863 -1.2556
F -0.1884 -2.8059 1.0376
C 0.1711 0.4282 -0.6153
Cl -1.4053 2.3205 0.5929

Rotational constants (GHz): 2.954, 0.685, 0.671